# Computed conformers (gas phase, atoms numbered as in the SMILES, hydrogens last, from a machine-learned potential, ±0.4 kJ/mol)

## COC[C@H]1CC[C@H](C(=O)OC)CC1

conformer  shape                                                                                                                 energy above the lowest (kJ/mol)
1          C1-O2-C3-C4 179°; O2-C3-C4-C5 176°; C6-C7-C8-O9 -105°; C7-C8-O10-C11 -178°; C3 on C4 equatorial; C8 on C7 equatorial  0.00
2          C1-O2-C3-C4 72°; O2-C3-C4-C5 55°; C6-C7-C8-O9 128°; C7-C8-O10-C11 -179°; C3 on C4 equatorial; C8 on C7 equatorial     6.71
3          C1-O2-C3-C4 70°; O2-C3-C4-C5 54°; C6-C7-C8-O9 104°; C7-C8-O10-C11 178°; C3 on C4 equatorial; C8 on C7 equatorial      6.72
4          C1-O2-C3-C4 179°; O2-C3-C4-C5 171°; C6-C7-C8-O9 -28°; C7-C8-O10-C11 176°                                              23.07
5          C1-O2-C3-C4 -179°; O2-C3-C4-C5 -66°; C6-C7-C8-O9 -107°; C7-C8-O10-C11 -178°                                           23.14

## COC[C@H]1CC[C@@H](C(F)(F)F)CC1

conformer  shape                                                                                        energy above the lowest (kJ/mol)
1          C1-O2-C3-C4 179°; O2-C3-C4-C5 61°; C6-C7-C8-F9 62°; C3 on C4 axial; C8 on C7 equatorial      0.00
2          C1-O2-C3-C4 178°; O2-C3-C4-C5 175°; C6-C7-C8-F9 -57°; C3 on C4 equatorial; C8 on C7 axial    3.03
3          C1-O2-C3-C4 -180°; O2-C3-C4-C5 -64°; C6-C7-C8-F9 -178°; C3 on C4 axial; C8 on C7 equatorial  4.16
4          C1-O2-C3-C4 68°; O2-C3-C4-C5 52°; C6-C7-C8-F9 -58°; C3 on C4 axial; C8 on C7 equatorial      4.95
5          C1-O2-C3-C4 -180°; O2-C3-C4-C5 -62°; C6-C7-C8-F9 -57°; C3 on C4 equatorial; C8 on C7 axial   5.33